## Enthalpies of isomers, computed (isolated molecules, 298.15 K)

### C7H15NOS (±0.2 kcal/mol)

isomer,ΔH relative to the lowest isomer listed (kcal/mol)
CCO[C@@H]1CCS[C@@H](N)C1,0.0
CCO[C@@H]1CCS[C@H](N)C1,0.4

### C9H16O (±0.2 kcal/mol)

isomer,ΔH relative to the lowest isomer listed (kcal/mol)
OC[C@@H]1CCC[C@H]2CC[C@H]21,0.0
OC[C@@H]1CCC[C@@H]2CC[C@@H]21,0.2
OC[C@@H]1CCC[C@@H]2CC[C@H]21,4.4
OC[C@@H]1CCC[C@H]2CC[C@@H]21,6.8

### C11H19N (±0.2 kcal/mol)

isomer,ΔH relative to the lowest isomer listed (kcal/mol)
C1C[C@@H]2CC[C@H]3CNCC[C@@]23C1,0.0
C1C[C@@H]2CC[C@@H]3CNCC[C@@]23C1,2.2
C1C[C@@H]2CC[C@@H]3CNCC[C@]23C1,8.9
C1C[C@@H]2CC[C@H]3CNCC[C@]23C1,33.5

### C4H6F3NOS (±0.2 kcal/mol)

isomer,ΔH relative to the lowest isomer listed (kcal/mol)
C[S@@](=O)[C@H]1C[N@]1C(F)(F)F,0.0
C[S@@](=O)[C@@H]1C[N@@]1C(F)(F)F,0.5
C[S@@](=O)[C@@H]1C[N@]1C(F)(F)F,4.4
C[S@@](=O)[C@H]1C[N@@]1C(F)(F)F,5.9

### C6H12O3S (±0.2 kcal/mol)

isomer,ΔH relative to the lowest isomer listed (kcal/mol)
COC/C=C/[C@@H](O)[S@](C)=O,0.0
COC/C=C/[C@@H](O)[S@@](C)=O,0.0
COC/C=C\[C@@H](O)[S@@](C)=O,0.7
COC/C=C\[C@@H](O)[S@](C)=O,1.3

### C9H15NO3 (±0.6 kcal/mol)

isomer,ΔH relative to the lowest isomer listed (kcal/mol)
CC(C)(C)[C@@H]1C[C@H](C(N)=O)C(=O)O1,0.0
CC(C)(C)[C@@H]1C[C@@H](C(N)=O)OC1=O,2.9
CC(C)(C)N1C[C@@H](C(=O)O)CC1=O,3.9
COC(=O)[C@@H]1C[C@@H](C)[C@H](C(N)=O)C1,6.0
CC(=O)N[C@@H]1C[C@H](C(C)C)OC1=O,6.4
CC(=O)N[C@@H]1C[C@@H](C(C)C)C(=O)O1,6.9
CC(=O)NC(=O)CC(=O)C(C)(C)C,8.4
O=C(O)[C@@]12CCCC[C@H]1OCNC2,18.4
CN[C@@H]1CC[C@@H](C(=O)O)C[C@H]1C=O,24.9
COC(=O)[C@@H]1CO[C@@H]2NC[C@H](C)[C@@H]21,36.4
COC(=O)[C@@H]1CO[C@H]2CNCC[C@H]21,37.5
C1C[C@@H]2C[C@H]3OCOC[C@H]3N[C@@H]2O1,50.4

### C10H17NO2 (±0.2 kcal/mol)

isomer,ΔH relative to the lowest isomer listed (kcal/mol)
CC(=O)CN[C@@H]1CCC[C@@H](C=O)C1,0.0
CC(=O)CN[C@@H]1CCC[C@H](C=O)C1,0.2

### C8H9N3O (±0.5 kcal/mol)

isomer,ΔH relative to the lowest isomer listed (kcal/mol)
CC(=O)c1cnc2c(c1)NCN2,0.0
O=C(NC1CC1)c1cnccn1,15.5
c1cc(CCc2nnco2)c[nH]1,19.3